Calculated electron affinities of radicals (gas phase, 298.15 K, ±2 kJ/mol)

radical: anion; electron affinity (kJ/mol)
[CH2]C(=O)NNC(=S)N[Si](C)(C)C: [CH2-]C(=O)NNC(=S)N[Si](C)(C)C; 240
[CH2]C(=O)NNC(N)=S: [CH2-]C(=O)NNC(N)=S; 240
CC(=O)N[N]C(N)=S: CC(=O)N[N-]C(N)=S; 269
CC(=O)[N]NC(N)=S: CC(=O)[N-]NC(N)=S; 274
CC(C)(C)NC(=S)[N]C1CCC1: CC(C)(C)NC(=S)[N-]C1CCC1; 274
CC(C)(C)[N]C(=S)NC1CCC1: CC(C)(C)[N-]C(=S)NC1CCC1; 276
CC(=O)[N]NC(=S)N[Si](C)(C)C: CC(=O)[N-]NC(=S)N[Si](C)(C)C; 277
CC(=O)N[N]C(=S)N[Si](C)(C)C: CC(=O)N[N-]C(=S)N[Si](C)(C)C; 279
[CH2]C(=O)ONC(=S)Nc1ccc([N+](=O)[O-])cc1: [CH2-]C(=O)ONC(=S)Nc1ccc([N+](=O)[O-])cc1; 320
CC(=O)NNC([NH])=S: CC(=O)NNC([NH-])=S; 320
CC(=O)NNC(=S)[N][Si](C)(C)C: CC(=O)NNC(=S)[N-][Si](C)(C)C; 322
CC(=O)O[N]C(=S)Nc1ccc([N+](=O)[O-])cc1: CC(=O)O[N-]C(=S)Nc1ccc([N+](=O)[O-])cc1; 362
CC(=O)ONC(=S)[N]c1ccc([N+](=O)[O-])cc1: CC(=O)ONC(=S)[N-]c1ccc([N+](=O)[O-])cc1; 371